Geometry, calculated (isolated molecules, Å, at the energy minimum):

24
C7H15NO
C 0.263 -2.657 2.535
C 1.162 2.238 -0.991
H -1.403 -0.886 1.713
O -0.190 -2.466 1.213
H 1.831 2.005 -0.164
C -0.610 -1.147 1.002
C -0.448 1.339 -2.500
N 0.429 1.048 -1.381
C -1.008 -0.832 -0.441
C -0.337 0.545 -0.265
H 0.143 1.682 -3.348
H 1.122 -2.018 2.756
H 0.492 3.054 -0.676
H -0.530 -2.440 3.258
H -0.414 -1.443 -1.120
H 0.559 -3.698 2.630
H -1.069 1.292 0.084
H 1.397 -0.450 0.564
H -1.189 2.118 -2.257
H -2.060 -0.877 -0.707
H 1.761 2.591 -1.829
H 0.625 0.597 1.795
C 0.457 -0.032 0.925
H -0.982 0.438 -2.794
SMILES: CO[C@H]1C[C@@H](N(C)C)C1

25
C11H8BN3O2
H 1.611 2.044 3.438
O -2.669 -4.294 -1.087
H 0.078 0.590 -2.380
O -2.388 -3.423 -3.245
N -0.939 -1.174 -2.187
H 1.118 2.224 -1.493
C 1.219 2.172 -0.419
C -0.038 -0.012 -0.301
H 2.298 4.005 -0.309
H 0.384 -0.064 3.496
C 0.824 1.056 1.694
C 0.676 1.089 0.297
C -1.389 -2.108 -1.309
C -0.541 -1.035 0.524
N -0.384 -1.046 1.893
H -2.438 -4.080 -0.177
H -1.985 -2.664 -3.678
C -0.279 -0.153 -1.678
C 2.034 3.140 1.646
C 0.263 -0.051 2.417
B -2.190 -3.339 -1.911
C 1.885 3.177 0.249
C 1.507 2.089 2.362
N -1.216 -2.078 0.005
H 2.559 3.936 2.152
SMILES: OB(O)c1ncc2c(ncc3ccccc32)n1

35
C9H14N6O6
H -2.765 2.068 0.393
O 2.754 -2.156 -0.632
H 3.557 -0.695 1.013
H 1.875 1.368 0.595
H 0.340 -0.416 1.784
O -1.826 -2.679 -2.920
C 2.150 -2.981 -1.631
N -0.761 1.923 0.952
H 1.312 -3.531 -1.210
C -1.784 -1.858 -0.998
O 0.934 3.158 0.112
C 1.984 -1.140 -0.207
H 1.808 -2.379 -2.468
H -2.388 0.914 1.702
C 0.898 0.445 2.149
C -0.202 2.732 -0.011
O 0.882 -0.875 -0.647
H -0.446 3.690 -1.867
O -2.053 0.318 -0.253
C -2.049 1.344 0.766
H -1.942 3.616 -0.922
H -1.353 2.166 -1.740
N 2.610 -0.461 0.782
H 0.577 2.554 2.398
H -0.738 1.531 2.984
H 2.927 -3.666 -1.948
H 1.216 0.231 3.171
C -1.851 -0.933 0.161
O -1.760 -1.302 1.298
N -2.018 -1.538 -2.234
N -1.467 -3.691 -2.010
C -0.010 1.662 2.185
N -1.450 -3.189 -0.866
C -1.046 3.068 -1.213
N 2.084 0.705 1.332
SMILES: COC(=O)NNCCN(COC(=O)c1nnon1)C(C)=O

13
C6H3NO2S
S -0.128 0.407 1.336
H 2.540 -0.078 -1.051
N 3.429 1.068 2.348
O -2.527 -0.728 -1.548
H 0.167 -0.639 -2.100
C 1.495 0.393 0.782
C -2.107 -0.357 -0.485
C 2.561 0.765 1.643
C -0.684 -0.126 -0.193
C 1.599 -0.008 -0.531
C 0.340 -0.306 -1.090
H -3.796 -0.285 0.307
O -2.889 -0.106 0.582
SMILES: N#Cc1ccc(C(=O)O)s1

46
C15H26ClNO2S
C -1.700 3.628 -1.620
C 1.936 -3.598 1.285
H 3.497 -1.821 2.828
H -0.105 -2.146 -1.030
C 0.189 -0.157 -0.234
O 1.966 0.592 1.120
H -0.901 3.438 1.011
H 1.787 -3.346 3.458
C -1.805 -0.919 -1.525
H -2.176 4.607 -1.569
C -0.276 1.268 -0.515
H -1.879 3.221 -2.616
H 1.846 -5.091 2.911
H 1.596 -4.280 0.514
C -1.967 3.293 0.845
S 4.060 -1.517 0.509
C 4.003 -2.429 2.082
C -2.175 0.541 -1.737
H -2.318 -1.279 -0.630
O 1.524 -2.271 1.121
H -0.628 3.772 -1.495
H 2.913 0.507 1.289
C 2.068 -4.057 2.695
H -2.133 -1.520 -2.373
H -3.255 0.604 -1.831
C -2.274 2.710 -0.535
H -4.213 3.626 -0.388
H 2.192 0.244 -0.907
H 0.199 1.615 -1.447
C 2.246 -1.604 0.118
C 3.303 -3.746 1.881
H 2.164 -2.134 -0.834
C -3.795 2.661 -0.675
H -2.446 4.266 0.944
H -2.351 2.632 1.621
H -0.270 -0.483 0.702
C 1.699 -0.188 -0.028
H -4.212 1.896 -0.019
H 0.080 1.897 0.293
H 5.040 -2.557 2.385
H -1.735 0.895 -2.682
N -1.732 1.330 -0.593
H -4.113 2.461 -1.697
H 3.913 -4.569 1.540
C -0.318 -1.115 -1.302
Cl 0.557 -0.872 -2.871
SMILES: CC(C)(C)N1CC[C@@H](Cl)[C@@H]([C@@H](O)[C@@H]2O[C@@H]3C[C@@H]3CS2)C1